Computed geometry (isolated molecules, Å, at the energy minimum):

C=Cc1coc(N(C)C)n1, C7H10N2O

Rotational constants (GHz): 3.021, 0.866, 0.683

20
C=Cc1coc(N(C)C)n1 C7H10N2O
C 2.9691 0.6598 -0.2740
C 1.5813 0.7100 0.1431
H -2.9082 -1.3747 -1.2704
H -1.6131 -2.2384 -0.4115
C 3.4145 -0.1282 -1.2567
C -1.8796 -1.3086 -0.9238
H 3.6512 1.3089 0.2605
N 0.5849 -0.0761 -0.4445
N -1.7640 -0.1590 -0.0465
H 4.4576 -0.1333 -1.5346
C -2.7159 -0.1097 1.0478
H -2.6475 0.8447 1.5582
H 2.7341 -0.7756 -1.7902
H -3.7163 -0.2151 0.6351
H -2.5489 -0.9134 1.7724
H -1.2157 -1.1806 -1.7719
C -0.4923 0.2611 0.1927
H 1.4009 2.1809 1.8255
C 1.0291 1.4645 1.1188
O -0.3211 1.1826 1.1702

C=Cc1cocn1, C5H5NO

Rotational constants (GHz): 8.314, 2.077, 1.662

12
C=Cc1cocn1 C5H5NO
C 0.0111 -1.5057 1.5280
C -0.0569 1.0230 -0.9104
O 0.7032 -2.1934 0.5934
H 1.2908 -1.6677 -1.3377
H -0.1673 -2.0067 2.4623
C -0.7189 2.0943 -0.4661
H -1.1492 2.1024 0.5247
H -0.8372 2.9693 -1.0866
C 0.7727 -1.3276 -0.4617
H 0.3726 1.0169 -1.9040
N -0.3546 -0.3231 1.1800
C 0.1336 -0.1818 -0.1220

C=Cc1nc(C(C)C)co1, C8H11NO

Rotational constants (GHz): 3.386, 0.732, 0.691

21
C=Cc1nc(C(C)C)co1 C8H11NO
H -2.8992 0.4403 0.2968
H -1.9615 -1.6876 -0.5906
H 3.0118 2.2751 -2.0949
C -0.3673 -0.3443 -0.3731
H 3.9337 3.1649 -0.7580
C 3.1449 2.4867 -1.0440
H -1.9533 0.2415 1.7728
C 1.2792 1.0095 -0.4314
H 2.4811 2.1302 0.9317
H -0.3207 -1.7324 1.9810
N 0.4846 0.4270 0.4128
H -3.2511 -0.8994 1.3970
H -0.3861 -0.5536 -2.6020
C -1.4497 -1.1777 0.2292
C -2.4538 -0.2939 0.9666
C 2.3572 1.9269 -0.1218
O 1.0361 0.6965 -1.7259
C -0.8578 -2.2241 1.1708
C -0.0212 -0.1709 -1.6680
H -0.1598 -2.8765 0.6477
H -1.6473 -2.8382 1.6033

C=Cc1nc(C(F)(F)F)co1, C6H4F3NO

Rotational constants (GHz): 3.123, 0.601, 0.552

15
C=Cc1nc(C(F)(F)F)co1 C6H4F3NO
H -2.0837 -2.4733 0.7174
H -3.1158 -1.8645 2.1280
C -2.3243 -1.6864 1.4170
N 0.0850 0.8868 0.4185
F 2.6963 1.2416 -2.0582
H -1.8977 0.2691 2.1032
C 0.9738 0.6691 -0.6165
C -0.5941 -0.2159 0.4855
H 1.2426 -1.1304 -1.9186
C -1.6664 -0.5249 1.4089
F 2.7934 2.0226 -0.0493
C 0.7873 -0.5647 -1.1292
C 1.9596 1.6986 -1.0379
O -0.2206 -1.1498 -0.4302
F 1.3646 2.8223 -1.4387

C=Cc1nc(C(N)=O)co1, C6H6N2O2

Rotational constants (GHz): 4.288, 0.761, 0.646

16
C=Cc1nc(C(N)=O)co1 C6H6N2O2
N 0.5629 0.3788 -0.1266
H 3.9042 -1.3967 0.0127
C -1.3334 1.9337 -0.3213
N 2.9994 -0.9663 -0.0069
H -1.0134 -2.4226 0.5910
C -2.6513 2.1377 -0.2572
C 0.6362 -0.9779 0.1607
O -1.4855 -0.4249 0.1957
C -0.6129 -1.4561 0.3548
H -3.0650 3.1180 -0.4353
H 2.8927 0.0104 -0.2109
H -0.6439 2.7329 -0.5502
C 1.9088 -1.7287 0.2308
O 1.9396 -2.9198 0.4815
H -3.3332 1.3324 -0.0264
C -0.7052 0.6491 -0.0925

C=Cc1nc(Cl)co1, C5H4ClNO

Rotational constants (GHz): 6.934, 0.921, 0.813

12
C=Cc1nc(Cl)co1 C5H4ClNO
H 0.8638 0.0879 2.3887
O -0.8920 0.0234 0.5201
C 1.7022 0.0729 1.7078
H -2.9269 -0.0129 0.0216
C -1.9282 -0.0247 -0.3677
Cl -2.2083 -0.1438 -3.0955
C 0.2221 -0.0025 -0.2504
C -1.3897 -0.0752 -1.6057
C 1.5227 0.0299 0.3853
H 2.6963 0.0923 2.1264
H 2.3542 0.0136 -0.3034
N -0.0160 -0.0608 -1.5271